# Reaction enthalpies from bond strengths (calculated, gas phase, 298.15 K, bond dissociation enthalpies in kJ/mol, from a machine-learned potential, ±2 kJ/mol)

C=CCC(=O)N=CCC(C)=O + Br -> C=CCC(=O)N=CBr + CC(C)=O
Broken: C-C in C=CCC(=O)N=CCC(C)=O 358.7, Br-H in Br 364.7
Formed: C-Br in C=CCC(=O)N=CBr 300.8, C-H in CC(C)=O 403.2
ΔH = 723.4 - 704.0 = 19.4 kJ/mol